Isomers (calculated, isolated molecules, 298.15 K)

C8H10O (±0.8 kJ/mol):

isomer,relative enthalpy (kJ/mol)
CC#C[C@@H]1C[C@@H]1C(C)=O,9
CC#C[C@@H]1C[C@H]1C(C)=O,0

C11H11NO2S (±1 kJ/mol):

isomer,relative enthalpy (kJ/mol)
C=C/C=C(\NC(C)=O)C(=O)c1cccs1,0
C=C/C=C(/NC(C)=O)C(=O)c1cccs1,6

C9H12S (±1.9 kJ/mol):

isomer,relative enthalpy (kJ/mol)
C=Cc1cscc1C(C)C,8
C=Cc1ccc(C(C)C)s1,0

C7H11NO (±0.8 kJ/mol):

isomer,relative enthalpy (kJ/mol)
N/C=C/[C@@H](C=O)C1CC1,9
N/C=C\[C@@H](C=O)C1CC1,0

C13H26F2N4 (±1.2 kJ/mol):

isomer,relative enthalpy (kJ/mol)
C[C@@H]1[C@H](NN)C[C@@H](C(F)F)C[C@H]2CCN[C@@]21N(C)C,3
C[C@@H]1[C@@H](NN)C[C@@H](C(F)F)C[C@@H]2CCN[C@@]21N(C)C,0
C[C@@H]1[C@@H](NN)C[C@@H](C(F)F)C[C@@H]2CCN[C@]21N(C)C,10
C[C@@H]1[C@@H](NN)C[C@H](C(F)F)C[C@H]2CCN[C@]21N(C)C,9

C14H16O3 (±1.1 kJ/mol):

isomer,relative enthalpy (kJ/mol)
COC(=O)[C@@H]1C[C@@H](c2ccccc2)CCC1=O,3
COC(=O)[C@@H]1C[C@H](c2ccccc2)CCC1=O,0

C9H10FNO (±2 kJ/mol):

isomer,relative enthalpy (kJ/mol)
N[C@@H]1COCc2c(F)cccc21,83
COC(=N)Cc1ccc(F)cc1,77
CCC(=O)Nc1cccc(F)c1,0

C10H17N5O5 (±1.3 kJ/mol):

isomer,relative enthalpy (kJ/mol)
CO[C@@H]1N[C@@H](N(C)c2nnco2)[C@H](CO)C[C@@H]1[N+](=O)[O-],0
CO[C@@H]1N[C@@H](N(C)c2nnco2)[C@H](CO)C[C@H]1[N+](=O)[O-],7
CO[C@@H]1N[C@@H](N(C)c2nnco2)[C@@H](CO)C[C@@H]1[N+](=O)[O-],8
CO[C@@H]1N[C@H](N(C)c2nnco2)[C@@H](CO)C[C@@H]1[N+](=O)[O-],6